Isomers of C14H11NO2, computed (isolated molecules, 298.15 K, ±0.7 kcal/mol):

isomer	relative enthalpy (kcal/mol)
O=C(O)/C=C/c1cccc(-c2ccncc2)c1	0.0
Nc1ccc(C(=O)C(=O)c2ccccc2)cc1	5.1
O=C(CC(=O)c1ccncc1)c1ccccc1	10.5
Cc1ccc(C(=O)C(=O)c2ccncc2)cc1	13.7
C=C/C=C(/C(=O)[C@H]1CO1)c1ccc(C#N)cc1	64.8
O=[N+]([O-])c1ccc(/C=C/c2ccccc2)cc1	71.2